Proton affinities, computed (gas phase, 298.15 K, ±2 kJ/mol)

**O=CCOCCl**

| ion formed | atom | proton affinity (kJ/mol) |
| --- | --- | --- |
| [OH+]=CCOCCl | O | 787.8 |
| O=CC[OH+]CCl | O | 771.8 |

**FC(F)(F)c1ccno1**

| ion formed | atom | proton affinity (kJ/mol) |
| --- | --- | --- |
| FC(F)(F)c1cc[nH+]o1 | N | 802.8 |

**N#CPCC(F)(F)F**

| ion formed | atom | proton affinity (kJ/mol) |
| --- | --- | --- |
| [NH+]#CPCC(F)(F)F | N | 778.9 |
| N#C[PH2+]CC(F)(F)F | P | 736.7 |

**NCC(=O)OCC(N)=O**

| ion formed | atom | proton affinity (kJ/mol) |
| --- | --- | --- |
| NC(=O)COC(=O)C[NH3+] | N | 937.1 |
| NCC(=[OH+])OCC(N)=O | O | 883.2 |

**CN(C)CC=CCC=O**

| ion formed | atom | proton affinity (kJ/mol) |
| --- | --- | --- |
| C[NH+](C)CC=CCC=O | N | 996.8 |